# Reaction energies (computed, isolated molecules, 298.15 K, from a machine-learned potential, ±3 kJ/mol)

| reaction | type | heat of reaction (kJ/mol) |
| --- | --- | --- |
| COC(=O)c1ccnc(C(N)=O)c1 + O[N+](=O)[O-] → COC(=O)c1ccnc(C(N)=O)c1[N+](=O)[O-] + O | nitration of the aromatic ring with nitric acid | -69.7 |
| COC(=O)c1ccnc(C(N)=O)c1 + O → CO + NC(=O)c1cc(C(=O)O)ccn1 | hydrolysis of the C(=O)-O bond | 23.0 |
| COC(=O)c1ccnc(C(N)=O)c1 + ClCl → COC(=O)c1ccnc(C(N)=O)c1Cl + Cl | chlorination of the aromatic ring | -71.7 |
| COC(=O)c1ccnc(C(N)=O)c1 + ClCl → NC(=O)c1cc(C(=O)OCCl)ccn1 + Cl | chlorination of a saturated carbon | -114.9 |
| COC(=O)c1ccnc(C2CC2)c1 + O[N+](=O)[O-] → COC(=O)c1cc(C2CC2)ncc1[N+](=O)[O-] + O | nitration of the aromatic ring with nitric acid | -96.9 |
| COC(=O)c1ccnc(C2CC2)c1 + O[N+](=O)[O-] → COC(=O)c1ccnc(C2CC2)c1[N+](=O)[O-] + O | nitration of the aromatic ring with nitric acid | -90.8 |
| COC(=O)c1ccnc(C2CC2)c1 + ClCl → COC(=O)c1ccnc(C2(Cl)CC2)c1 + Cl | chlorination of a saturated carbon | -117.3 |
| COC(=O)c1ccnc(C2CC2)c1 + [H][H] → CCCc1cc(C(=O)OC)ccn1 | opening of the three-membered ring with hydrogen | -142.8 |